# Computed enthalpies of isomers (gas phase, 298.15 K, machine-learned potential, ±0.8 kJ/mol)

## C7H8FNO

{"isomer": "C#CC/C=N/C(=O)CCF", "delta_h_relative_to_the_lowest_isomer_listed_kj_per_mol": 0.0}
{"isomer": "C#CC/C=N\\C(=O)CCF", "delta_h_relative_to_the_lowest_isomer_listed_kj_per_mol": 2.4}

## C6H13NO3

{"isomer": "COCC/N=C(\\CO)OC", "delta_h_relative_to_the_lowest_isomer_listed_kj_per_mol": 0.0}
{"isomer": "COCC/N=C(/CO)OC", "delta_h_relative_to_the_lowest_isomer_listed_kj_per_mol": 9.6}